**Geometry (computed, gas phase, Å, at the energy minimum)**

O=C1N[C@H](c2ccccc2)[C@@H]1CCl, C10H10ClNO

Rotational constants (GHz): 0.960, 0.572, 0.422

23
C10H10ClNO
O -3.4543 -1.2686 1.1799
C -2.2632 -1.1104 1.1884
N -1.4353 -0.2618 1.8655
C -0.1933 -0.6956 1.2239
C 0.5167 0.3451 0.4061
C -0.1490 1.4619 -0.0955
C 0.5275 2.3915 -0.8795
C 1.8747 2.2121 -1.1692
C 2.5453 1.1001 -0.6698
C 1.8696 0.1748 0.1149
C -1.0657 -1.7546 0.4620
C -1.1262 -1.7196 -1.0390
Cl 0.3263 -2.4854 -1.7472
H -1.6276 0.4600 2.5406
H 0.5043 -1.1606 1.9203
H -1.1970 1.6078 0.1298
H 0.0011 3.2551 -1.2609
H 2.4000 2.9351 -1.7764
H 3.5934 0.9553 -0.8896
H 2.3919 -0.6915 0.4998
H -0.8861 -2.7692 0.8140
H -1.1654 -0.7044 -1.4239
H -1.9877 -2.2770 -1.3943

O=C1N[C@H](c2ccccc2)[C@H]1O, C9H9NO2

Rotational constants (GHz): 2.268, 0.547, 0.482

21
C9H9NO2
O -0.7900 0.7656 3.8739
C -0.4478 0.3472 2.7997
N 0.6912 0.4654 2.0550
C 0.3140 -0.5381 1.0492
C 0.3686 -0.0955 -0.3811
C 0.1496 1.2355 -0.7335
C 0.1573 1.6181 -2.0698
C 0.3824 0.6740 -3.0663
C 0.6025 -0.6546 -2.7207
C 0.5983 -1.0353 -1.3836
C -1.0754 -0.5855 1.7487
O -1.4351 -1.8564 2.2123
H 1.5860 0.8668 2.2835
H 0.8269 -1.4902 1.1862
H -0.0194 1.9714 0.0412
H -0.0104 2.6529 -2.3332
H 0.3896 0.9724 -4.1049
H 0.7825 -1.3925 -3.4894
H 0.7736 -2.0692 -1.1148
H -1.8614 -0.1142 1.1549
H -1.9832 -1.7378 2.9927

O=C1N[C@H](c2ccccc2)[C@H]1c1ccco1, C13H11NO2

Rotational constants (GHz): 0.973, 0.332, 0.276

27
C13H11NO2
O -1.0344 -3.1093 -1.5596
C -0.4510 -2.1717 -1.0926
N 0.8599 -1.9475 -0.7729
C 0.6982 -0.5370 -0.4147
C 1.1568 -0.1383 0.9551
C 1.0939 -1.0310 2.0248
C 1.4714 -0.6264 3.2992
C 1.9148 0.6744 3.5182
C 1.9838 1.5674 2.4552
C 1.6084 1.1603 1.1793
C -0.8423 -0.7488 -0.6162
C -1.5412 0.1172 -1.5783
C -2.7002 0.8213 -1.5293
C -2.8456 1.4483 -2.8091
C -1.7634 1.0766 -3.5321
O -0.9531 0.2646 -2.8003
H 1.6840 -2.4876 -0.9786
H 1.1026 0.1383 -1.1692
H 0.7554 -2.0445 1.8542
H 1.4212 -1.3264 4.1212
H 2.2083 0.9874 4.5099
H 2.3339 2.5770 2.6170
H 1.6664 1.8546 0.3506
H -1.3811 -0.7741 0.3288
H -3.3680 0.8794 -0.6883
H -3.6457 2.0846 -3.1416
H -1.4329 1.2912 -4.5309

O=C1N[C@H](c2ccco2)[C@H]1C(F)(F)F, C8H6F3NO2

Rotational constants (GHz): 1.230, 0.460, 0.393

20
C8H6F3NO2
O -1.8894 1.5797 -2.4449
C -1.1016 0.9594 -1.7916
N -0.7948 -0.3673 -1.6907
C 0.2569 -0.2178 -0.6784
C 0.0192 -0.8976 0.6128
C 0.7517 -1.7826 1.3344
C -0.0104 -2.0652 2.5139
C -1.1426 -1.3299 2.4110
O -1.1445 -0.6083 1.2578
C -0.0329 1.3090 -0.7281
C 1.1039 2.1664 -1.2006
F 1.6152 1.7179 -2.3536
F 2.1024 2.1737 -0.3059
F 0.7209 3.4265 -1.3890
H -1.2107 -1.1818 -2.1107
H 1.2472 -0.4841 -1.0459
H 1.7134 -2.1796 1.0613
H 0.2503 -2.7236 3.3225
H -2.0072 -1.2132 3.0370
H -0.4471 1.7184 0.1888

O=C1N[C@H](c2ccco2)[C@@H]1C(F)(F)F, C8H6F3NO2

Rotational constants (GHz): 1.158, 0.578, 0.466

20
C8H6F3NO2
O 2.7068 -0.8970 -2.2245
C 1.7328 -0.3948 -1.7443
N 1.4920 0.8143 -1.1504
C 0.0541 0.6273 -0.9709
C -0.4188 0.8070 0.4219
C 0.1999 0.8130 1.6281
C -0.8296 1.0346 2.5985
C -1.9857 1.1456 1.9021
O -1.7557 1.0161 0.5677
C 0.2525 -0.8063 -1.5673
C 0.0095 -1.9949 -0.6782
F -1.2596 -2.0330 -0.2562
F 0.7925 -1.9919 0.4023
F 0.2469 -3.1280 -1.3421
H 2.0600 1.6435 -1.0958
H -0.5545 1.2396 -1.6371
H 1.2498 0.6598 1.8019
H -0.7201 1.1003 3.6658
H -3.0073 1.3125 2.1870
H -0.2658 -0.9675 -2.5087

O=C1N[C@H](c2ccco2)[C@@H]1C1CC1, C10H11NO2

Rotational constants (GHz): 1.459, 0.621, 0.529

24
C10H11NO2
O 2.7743 0.4814 -1.7646
C 1.8398 -0.1588 -1.3612
N 0.7258 -0.6595 -1.9809
C 0.1830 -1.3267 -0.8026
C -1.1736 -0.8685 -0.4237
C -1.9699 0.1478 -0.8371
C -3.1579 0.0723 -0.0386
C -2.9860 -0.9815 0.7932
O -1.7790 -1.5733 0.5718
C 1.4038 -0.7417 -0.0048
C 1.1284 0.2348 1.0976
C 2.1162 1.3365 1.3679
C 0.7698 1.6596 0.7843
H 0.4885 -0.7316 -2.9567
H 0.2081 -2.4161 -0.8601
H -1.7337 0.8661 -1.6014
H -4.0185 0.7156 -0.0811
H -3.5932 -1.4277 1.5584
H 2.0853 -1.5278 0.3200
H 0.6438 -0.1980 1.9628
H 2.9641 1.4067 0.7031
H 2.3047 1.5994 2.3973
H 0.0336 2.1381 1.4114
H 0.7426 1.9530 -0.2550